Computed conformers (isolated molecules, atoms numbered as in the SMILES, hydrogens last, ±0.4 kJ/mol)

O[SiH2]CC1CC1:

conformer	shape	energy above the lowest (kJ/mol)
1	H7-O1-Si2-C3 -48°; O1-Si2-C3-C4 59°; Si2-C3-C4-C5 -84°	0.00
2	H7-O1-Si2-C3 72°; O1-Si2-C3-C4 58°; Si2-C3-C4-C5 155°	2.65
3	H7-O1-Si2-C3 75°; O1-Si2-C3-C4 175°; Si2-C3-C4-C5 153°	2.97
4	H7-O1-Si2-C3 61°; O1-Si2-C3-C4 58°; Si2-C3-C4-C5 -89°	4.15
5	H7-O1-Si2-C3 -62°; O1-Si2-C3-C4 -63°; Si2-C3-C4-C5 34°	7.10

C1CC[C@H]2CCO[C@H]3CCCC[C@]23NC1:

conformer	shape	energy above the lowest (kJ/mol)
1	C3 on C4 equatorial; C9 on C8 equatorial; C12 on C13 equatorial; N14 on C13 axial; O7 on C8 equatorial; N14 on C13 axial; C4 on C13 equatorial	0.00
2	differs in other angles	6.85
3	differs in other angles	14.53
4	differs in other angles	23.65